Relaxed molecules: calculated positions (Å); atoms in no particular order

13
C4H4BNO3
C -0.97 -0.15 -1.64
H -2.28 -0.65 0.56
C -0.40 -0.21 -0.45
O 1.67 -0.26 0.87
H 2.79 0.03 -1.44
B 1.13 -0.15 -0.37
H -0.83 -1.02 1.49
C -1.38 0.99 1.48
O 1.84 0.01 -1.53
C -1.27 -0.30 0.79
H 2.62 -0.19 0.93
O -1.45 -0.10 -2.69
N -1.46 2.01 2.01

SMILES: N#CCC(=C=O)B(O)O


21
C6H9N3O3
N 1.22 -0.32 -2.99
C 1.29 -0.63 -0.79
O -1.32 -0.44 0.33
C -0.17 -0.57 1.18
H 2.46 -1.24 1.59
N 1.34 -0.75 -4.02
C 2.27 -0.17 1.45
C 1.07 0.04 0.54
H 3.17 0.28 1.02
H -3.76 0.00 -0.39
N 1.06 0.25 -1.88
C -3.07 0.81 -0.61
O -1.56 1.68 1.05
O 1.62 -1.78 -0.93
H -0.04 -1.64 1.31
C -1.92 0.77 0.35
H -3.57 1.77 -0.53
H 0.89 1.10 0.38
H -0.37 -0.09 2.14
H -2.70 0.66 -1.62
H 2.09 0.28 2.42

SMILES: CC(=O)OC[C@@H](C)C(=O)N=[N+]=[N-]


20
C7H8N2O3
O -1.69 -2.28 -1.11
C -0.07 -0.48 -0.90
C 1.13 -1.67 0.76
O 0.04 -2.49 0.30
C 0.81 -0.23 0.33
N 0.08 2.82 -1.80
H 1.17 -1.77 1.84
C -0.49 1.83 -1.59
N 0.26 1.84 1.49
H 0.76 2.33 0.77
C -1.13 0.56 -1.25
H -1.72 0.20 -2.10
C -0.71 -1.83 -0.61
H -0.31 2.37 2.12
H 2.05 -2.03 0.30
C 0.04 0.50 1.42
O -0.73 -0.08 2.15
H 0.58 -0.63 -1.77
H -1.81 0.72 -0.42
H 1.72 0.32 0.07

SMILES: N#CC[C@@H]1C(=O)OC[C@@H]1C(N)=O


24
C10H13N
H -0.82 0.62 -0.58
H -0.72 -0.70 -3.90
H -2.40 1.90 2.66
H 3.27 -1.85 -1.80
C 2.30 -0.67 -0.30
C -2.39 1.17 1.86
H -1.50 -0.41 3.01
C 0.07 0.76 2.23
N -0.96 -0.57 -2.93
H 1.36 -1.79 -3.36
C 0.07 0.06 -0.83
C -1.28 0.13 2.09
H -3.37 0.69 1.82
H -1.57 0.22 -2.81
H -2.23 1.71 0.93
C 1.14 0.02 0.07
C 0.14 -0.58 -2.07
H 2.02 1.17 1.67
H -1.28 -0.60 1.28
C 1.09 0.70 1.37
C 2.37 -1.31 -1.53
H 0.23 1.31 3.15
H 3.14 -0.69 0.38
C 1.30 -1.28 -2.41

SMILES: CC/C=C\c1cccc(N)c1


16
C4H7ClF2OS
S -0.07 -1.69 -0.42
H 0.01 0.55 -1.28
F 0.18 2.23 1.69
H 1.72 -2.97 -1.26
C -0.93 2.08 0.93
C 0.04 0.11 -0.29
C -1.09 0.61 0.58
C 1.56 -1.90 -1.14
O 0.00 -2.19 0.97
H -1.79 2.47 1.47
H 1.60 -1.41 -2.11
F -0.75 2.82 -0.19
H -1.12 0.04 1.51
Cl -2.66 0.40 -0.22
H 2.31 -1.49 -0.46
H 0.99 0.34 0.20

SMILES: C[S@@](=O)C[C@H](Cl)C(F)F


24
C9H12NOP
C 1.49 -0.37 -2.56
C -0.23 0.24 1.81
N 0.68 0.29 -1.67
H 1.17 0.63 -4.46
O 2.27 -1.42 -2.16
H 1.29 -0.89 -0.07
C 2.63 -1.09 -4.35
H -2.92 1.30 1.46
H 0.42 -0.57 2.14
H -2.77 -0.04 4.55
H 3.02 -1.21 -5.34
C -2.11 -0.37 3.74
H -0.79 1.40 0.12
C 0.67 -0.08 -0.44
H 3.62 -2.67 -3.11
C 2.95 -1.84 -3.26
C 1.67 -0.13 -3.89
H -2.71 -0.82 2.95
H -1.99 2.81 1.67
P -1.14 1.06 3.13
C -0.19 0.60 0.51
H -3.17 2.33 2.89
H -1.44 -1.12 4.15
C -2.43 1.95 2.19

SMILES: CP(C)/C=C/C=N/c1ccco1